# Computed interaction energies (gas phase, molecules kept rigid in the shapes that they have in contact, zero with the same shapes far apart, ±0.4 kJ/mol)

## Sc1cc[nH]n1 and COC (dimethyl ether), H···O

distance (Å): interaction energy (kJ/mol)
1.48: -9.9
1.68: -31.4
1.88: -36.1
2.08: -33.6
2.28: -28.8
2.58: -21.4
2.88: -15.6
3.38: -9.2
3.88: -5.7
4.88: -2.5
5.88: -1.3
7.88: -0.5

## CC(=O)CP and COC=O (methyl formate), C···O

2.65: -16.1
2.85: -24.7
3.05: -26.8
3.25: -25.6
3.45: -23.0
3.75: -18.5
4.05: -14.5
4.55: -9.6
5.05: -6.4
6.05: -3.0
7.05: -1.7
9.05: -0.7